Computed bond strengths (isolated molecules, 298.15 K, ±0.02 eV)

C=CC(=O)C1CC1:

bond	radicals formed	bond dissociation enthalpy (eV)
C-C	vinyl radical ([CH]=C) + O=[C]C1CC1	4.138
C-C	C=C[C]=O + [CH]1CC1	4.120
C-H	[CH]=CC(=O)C1CC1 + hydrogen atom ([H])	4.795
C-H	C=[C]C(=O)C1CC1 + hydrogen atom ([H])	4.679
C-H	C=CC(=O)[C]1CC1 + hydrogen atom ([H])	4.546
C-H	C=CC(=O)C1[CH]C1 + hydrogen atom ([H])	4.743

CC(C)CC(=O)CN(C)C:

bond	radicals formed	bond dissociation enthalpy (eV)
C-C	methyl radical ([CH3]) + C[CH]CC(=O)CN(C)C	3.835
C-C	isopropyl radical (C[CH]C) + [CH2]C(=O)CN(C)C	3.552
C-C	[CH2]C(C)C + CN(C)C[C]=O	3.593
C-C	CC(C)C[C]=O + [CH2]N(C)C	3.239
C-N	[CH2]C(=O)CC(C)C + C[N]C	3.175
C-N	C[N]CC(=O)CC(C)C + methyl radical ([CH3])	3.427
C-H	[CH2]C(C)CC(=O)CN(C)C + hydrogen atom ([H])	4.418
C-H	C[C](C)CC(=O)CN(C)C + hydrogen atom ([H])	4.180
C-H	CC(C)[CH]C(=O)CN(C)C + hydrogen atom ([H])	3.964
C-H	CC(C)CC(=O)[CH]N(C)C + hydrogen atom ([H])	3.384
C-H	[CH2]N(C)CC(=O)CC(C)C + hydrogen atom ([H])	4.039